Relaxed molecules: calculated positions (Å); atoms in no particular order

atom x y z
H1 1.090 -1.099 -0.956
C2 1.492 -0.218 -0.462
H3 2.073 0.467 -1.063
S4 -1.062 -0.474 0.769
C5 0.528 0.351 0.632
O6 -0.866 -1.820 0.185
C7 1.762 -0.385 0.965
H8 0.499 1.417 0.822
C9 -1.878 0.503 -0.499
H10 -1.300 0.427 -1.419
O11 2.488 -0.773 1.827
H12 -1.961 1.535 -0.167
H13 -2.866 0.071 -0.636

Bonds of each atom but hydrogen, with their lengths:
C2: H1 1.087, H3 1.081, C5 1.565, C7 1.462
S4: C5 1.797, O6 1.480, C9 1.797
C5: C2 1.565, S4 1.797, C7 1.475, H8 1.083
O6: S4 1.480
C7: C2 1.462, C5 1.475, O11 1.192
C9: S4 1.797, H10 1.089, H12 1.087, H13 1.087
O11: C7 1.192

Double bonds: S4=O6, C7=O11

SMILES: C[S@@](=O)[C@@H]1CC1=O

Atoms in the order of the SMILES: C9, S4, O6, C5, C2, C7, O11

---

atom x y z
H1 2.916 -3.281 -0.578
H2 -0.084 -0.306 -2.220
O3 -0.440 -2.221 2.104
H4 2.644 -3.151 2.220
C5 -0.628 0.962 0.879
F6 -3.714 2.879 -2.072
C7 -0.086 0.147 -0.116
F8 -2.149 4.307 -1.709
H9 -1.660 1.499 -2.807
C10 -1.885 2.166 -0.779
H11 -0.340 0.821 1.911
H12 -1.938 2.602 1.319
O13 1.466 -0.792 2.769
C14 -2.816 3.277 -1.164
H15 2.111 -1.025 -1.499
S16 0.853 -1.677 1.818
C17 2.002 -2.970 1.363
H18 3.706 -2.042 0.379
C19 -1.360 1.351 -1.780
C20 -0.470 0.345 -1.448
C21 1.878 -1.401 -0.511
F22 -3.490 3.758 -0.117
C23 2.734 -2.465 0.120
H24 1.399 -3.848 1.150
C25 0.875 -0.907 0.220
C26 -1.524 1.972 0.547

Bonds of each atom but hydrogen, with their lengths:
O3: S16 1.432
C5: C7 1.396, H11 1.081, C26 1.390
F6: C14 1.338
C7: C5 1.396, C20 1.400, C25 1.465
F8: C14 1.343
C10: C14 1.500, C19 1.394, C26 1.388
O13: S16 1.436
C14: F6 1.338, F8 1.343, C10 1.500, F22 1.335
S16: O3 1.432, O13 1.436, C17 1.789, C25 1.774
C17: H4 1.086, S16 1.789, C23 1.528, H24 1.086
C19: H9 1.080, C10 1.394, C20 1.384
C20: H2 1.081, C7 1.400, C19 1.384
C21: H15 1.083, C23 1.504, C25 1.336
F22: C14 1.335
C23: H1 1.089, C17 1.528, H18 1.091, C21 1.504
C25: C7 1.465, S16 1.774, C21 1.336
C26: C5 1.390, C10 1.388, H12 1.079

Double bonds: O3=S16, O13=S16, C21=C25
Aromatic bonds: C5:C7, C5:C26, C7:C20, C10:C19, C10:C26, C19:C20

SMILES: O=S1(=O)CCC=C1c1ccc(C(F)(F)F)cc1

Atoms in the order of the SMILES: O3, S16, O13, C17, C23, C21, C25, C7, C20, C19, C10, C14, F22, F8, F6, C26, C5

---

atom x y z
C1 -0.192 -0.216 0.102
C2 -0.853 -0.947 -1.012
C3 0.368 0.998 -0.021
H4 -0.362 -1.907 -1.167
O5 -0.210 -0.912 1.258
S6 1.043 1.819 1.386
H7 -0.810 -0.369 -1.931
H8 0.344 1.516 -0.967
H9 2.335 1.525 1.186
H10 -1.894 -1.145 -0.760
H11 0.231 -0.365 1.925

Bonds of each atom but hydrogen, with their lengths:
C1: C2 1.487, C3 1.343, O5 1.349
C2: C1 1.487, H4 1.089, H7 1.087, H10 1.089
C3: C1 1.343, S6 1.763, H8 1.079
O5: C1 1.349, H11 0.969
S6: C3 1.763, H9 1.340

Double bond: C1=C3

C1=C3 Z: O5 and S6 on the same side

SMILES: C/C(O)=C/S

Atoms in the order of the SMILES: C2, C1, O5, C3, S6